## Bond lengths and angles (computed, isolated molecules, atoms numbered as in the SMILES, hydrogens last)

### CC[P@@](c1nc(S(C)(=O)=O)no1)[C@@H](CO)C(=O)OC

| bond | length (Å) |
| --- | --- |
| C1-C2 | 1.526 |
| C2-P3 | 1.833 |
| P3-C4 | 1.829 |
| C4:N5 | 1.301 |
| N5:C6 | 1.367 |
| C6-S7 | 1.776 |
| S7-C8 | 1.758 |
| S7=O9 | 1.429 |
| S7=O10 | 1.426 |
| C6:N11 | 1.301 |
| N11:O12 | 1.397 |
| P3-C13 | 1.870 |
| C13-C14 | 1.533 |
| C14-O15 | 1.413 |
| C13-C16 | 1.504 |
| C16=O17 | 1.204 |
| C16-O18 | 1.342 |
| O18-C19 | 1.439 |
| O12:C4 | 1.346 |
| C1-H20 | 1.088 |
| C1-H21 | 1.088 |
| C1-H22 | 1.089 |
| C2-H23 | 1.092 |
| C2-H24 | 1.089 |
| C8-H25 | 1.085 |
| C8-H26 | 1.085 |
| C8-H27 | 1.088 |
| C13-H28 | 1.091 |
| C14-H29 | 1.092 |
| C14-H30 | 1.088 |
| O15-H31 | 0.961 |
| C19-H32 | 1.087 |
| C19-H33 | 1.086 |
| C19-H34 | 1.084 |

| angle | value (degrees) |
| --- | --- |
| C1-C2-P3 | 111.4 |
| C2-P3-C4 | 98.6 |
| C2-P3-C13 | 102.5 |
| C4-P3-C13 | 97.5 |
| P3-C4-N5 | 129.5 |
| P3-C4-O12 | 117.3 |
| N5-C4-O12 | 113.2 |
| C4-N5-C6 | 101.4 |
| N5-C6-S7 | 121.4 |
| N5-C6-N11 | 116.1 |
| S7-C6-N11 | 122.4 |
| C6-S7-C8 | 102.3 |
| C6-S7-O9 | 106.3 |
| C6-S7-O10 | 107.2 |

### COC(=O)[C@@H](CSC)OC(C)=O

| bond | length (Å) |
| --- | --- |
| C1-O2 | 1.434 |
| O2-C3 | 1.335 |
| C3=O4 | 1.200 |
| C3-C5 | 1.520 |
| C5-C6 | 1.523 |
| C6-S7 | 1.803 |
| S7-C8 | 1.802 |
| C5-O9 | 1.421 |
| O9-C10 | 1.356 |
| C10-C11 | 1.496 |
| C10=O12 | 1.201 |
| C1-H13 | 1.083 |
| C1-H14 | 1.087 |
| C1-H15 | 1.086 |
| C5-H16 | 1.090 |
| C6-H17 | 1.090 |
| C6-H18 | 1.089 |
| C8-H19 | 1.088 |
| C8-H20 | 1.088 |
| C8-H21 | 1.086 |
| C11-H22 | 1.084 |
| C11-H23 | 1.088 |
| C11-H24 | 1.088 |

| angle | value (degrees) |
| --- | --- |
| C1-O2-C3 | 114.2 |
| O2-C3-O4 | 125.2 |
| O2-C3-C5 | 109.8 |
| O4-C3-C5 | 125.0 |
| C3-C5-C6 | 111.4 |
| C3-C5-O9 | 109.3 |
| C6-C5-O9 | 108.0 |
| C5-C6-S7 | 116.3 |
| C6-S7-C8 | 101.7 |
| C5-O9-C10 | 114.7 |
| O9-C10-C11 | 110.6 |
| O9-C10-O12 | 123.1 |
| C11-C10-O12 | 126.3 |

### CCCOC(=O)[C@@H]1C[C@@H]1C(N)=O

| bond | length (Å) |
| --- | --- |
| C1-C2 | 1.522 |
| C2-C3 | 1.514 |
| C3-O4 | 1.444 |
| O4-C5 | 1.334 |
| C5=O6 | 1.213 |
| C5-C7 | 1.481 |
| C7-C8 | 1.498 |
| C8-C9 | 1.495 |
| C9-C10 | 1.501 |
| C10-N11 | 1.358 |
| C10=O12 | 1.219 |
| C9-C7 | 1.533 |
| C1-H13 | 1.090 |
| C1-H14 | 1.088 |
| C1-H15 | 1.088 |
| C2-H16 | 1.092 |
| C2-H17 | 1.090 |
| C3-H18 | 1.087 |
| C3-H19 | 1.088 |
| C7-H20 | 1.078 |
| C8-H21 | 1.080 |
| C8-H22 | 1.078 |
| C9-H23 | 1.079 |
| N11-H24 | 1.005 |
| N11-H25 | 1.008 |

| angle | value (degrees) |
| --- | --- |
| C1-C2-C3 | 112.9 |
| C2-C3-O4 | 111.3 |
| C3-O4-C5 | 116.0 |
| O4-C5-O6 | 123.7 |
| O4-C5-C7 | 110.7 |
| O6-C5-C7 | 125.6 |
| C5-C7-C8 | 119.0 |
| C5-C7-C9 | 122.0 |
| C8-C7-C9 | 59.1 |
| C7-C8-C9 | 61.6 |
| C8-C9-C10 | 124.3 |
| C8-C9-C7 | 59.3 |
| C10-C9-C7 | 126.6 |
| C9-C10-N11 | 118.3 |

### C=CCCNC(=O)[C@@H](N)[N+](=O)[O-]

| bond | length (Å) |
| --- | --- |
| C1=C2 | 1.333 |
| C2-C3 | 1.497 |
| C3-C4 | 1.524 |
| C4-N5 | 1.452 |
| N5-C6 | 1.344 |
| C6=O7 | 1.216 |
| C6-C8 | 1.539 |
| C8-N9 | 1.396 |
| C8-N10 | 1.560 |
| N10=O11 | 1.224 |
| N10-O12 | 1.213 |
| C1-H13 | 1.080 |
| C1-H14 | 1.083 |
| C2-H15 | 1.085 |
| C3-H16 | 1.091 |
| C3-H17 | 1.091 |
| C4-H18 | 1.093 |
| C4-H19 | 1.087 |
| N5-H20 | 1.009 |
| C8-H21 | 1.088 |
| N9-H22 | 1.011 |
| N9-H23 | 1.007 |

| angle | value (degrees) |
| --- | --- |
| C1-C2-C3 | 124.3 |
| C2-C3-C4 | 111.7 |
| C3-C4-N5 | 109.8 |
| C4-N5-C6 | 120.9 |
| N5-C6-O7 | 125.0 |
| N5-C6-C8 | 115.1 |
| O7-C6-C8 | 119.9 |
| C6-C8-N9 | 109.6 |
| C6-C8-N10 | 105.5 |
| N9-C8-N10 | 114.5 |
| C8-N10-O11 | 115.6 |
| C8-N10-O12 | 118.4 |
| O11-N10-O12 | 126.0 |